Computed bond dissociation enthalpies (isolated molecules, 298.15 K, some bonds left out, ±0.4 kcal/mol)

Nc1nc(O)c[nH]1

bond,radicals formed,bond dissociation enthalpy (kcal/mol)
N-H,NC1=NC(O)=C[N]1 + [H] (hydrogen atom),73.6
O-H,Nc1nc([O])c[nH]1 + [H] (hydrogen atom),77.5
N-H,[NH]c1nc(O)c[nH]1 + [H] (hydrogen atom),79.4
C-N,[NH2] (amino radical) + Oc1c[nH][c]n1,110.5
C-H,Nc1nc(O)[c][nH]1 + [H] (hydrogen atom),111.7
C-O,Nc1n[c]c[nH]1 + [OH] (hydroxyl radical),117.1

CC(=O)CNCCl

bond,radicals formed,bond dissociation enthalpy (kcal/mol)
C-C,C[C]=O (acetyl radical) + [CH2]NCCl,78.4
C-H,CC(=O)[CH]NCCl + [H] (hydrogen atom),79.9
C-Cl,[CH2]NCC(C)=O + [Cl] (chlorine atom),81.7
C-N,[CH2]C(C)=O + [NH]CCl,81.8
C-N,CC(=O)C[NH] + [CH2]Cl,86.6
C-C,[CH3] (methyl radical) + O=[C]CNCCl,86.8
C-H,[CH2]C(=O)CNCCl + [H] (hydrogen atom),96.4
C-H,CC(=O)CN[CH]Cl + [H] (hydrogen atom),96.7
N-H,CC(=O)C[N]CCl + [H] (hydrogen atom),102.4

CN(C)C(Cl)CO

bond,radicals formed,bond dissociation enthalpy (kcal/mol)
C-N,[CH3] (methyl radical) + C[N]C(Cl)CO,82.1
C-Cl,CN(C)[CH]CO + [Cl] (chlorine atom),82.5
C-N,C[N]C + OC[CH]Cl,84.7
C-C,CN(C)[CH]Cl + [CH2]O,85.3
C-H,CN(C)C(Cl)[CH]O + [H] (hydrogen atom),94.6
C-H,[CH2]N(C)C(Cl)CO + [H] (hydrogen atom),94.7
C-H,CN(C)[C](Cl)CO + [H] (hydrogen atom),96.7
O-H,CN(C)C(Cl)C[O] + [H] (hydrogen atom),107.5

C[N+]([O-])=CBr

bond,radicals formed,bond dissociation enthalpy (kcal/mol)
C-Br,[CH]=[N+](C)[O-] + [Br] (bromine atom),81.5
C-H,[CH2][N+]([O-])=CBr + [H] (hydrogen atom),96.1
C-H,C[N+]([O-])=[C]Br + [H] (hydrogen atom),111.4

C#CC(C)CC(=O)O

bond,radicals formed,bond dissociation enthalpy (kcal/mol)
C-C,C#C[CH]C + [CH2]C(=O)O,74.0
C-C,C#C[CH]CC(=O)O + [CH3] (methyl radical),78.8
C-H,C#C[C](C)CC(=O)O + [H] (hydrogen atom),87.8
C-C,C#CC([CH2])C + O=[C]O,94.0
C-H,C#CC(C)[CH]C(=O)O + [H] (hydrogen atom),95.4
C-H,C#CC([CH2])CC(=O)O + [H] (hydrogen atom),102.8
C-O,C#CC(C)C[C]=O + [OH] (hydroxyl radical),109.5
O-H,C#CC(C)CC([O])=O + [H] (hydrogen atom),110.1
C-C,[C]#C + C[CH]CC(=O)O,123.4
C-H,[C]#CC(C)CC(=O)O + [H] (hydrogen atom),133.3

OCCCC(O)CO

bond,radicals formed,bond dissociation enthalpy (kcal/mol)
C-C,O[CH]CCCO + [CH2]O,85.1
C-C,[CH2]O + [CH2]CC(O)CO,86.8
C-C,[CH2]CCO + O[CH]CO,87.0
C-C,[CH2]CO + [CH2]C(O)CO,90.5
C-H,OCCC[C](O)CO + [H] (hydrogen atom),93.0
C-H,O[CH]C(O)CCCO + [H] (hydrogen atom),93.3
C-O,[OH] (hydroxyl radical) + [CH2]CCC(O)CO,95.0
C-H,O[CH]CCC(O)CO + [H] (hydrogen atom),95.0
C-O,[CH2]C(O)CCCO + [OH] (hydroxyl radical),95.6
C-O,OC[CH]CCCO + [OH] (hydroxyl radical),96.5
C-H,OC[CH]CC(O)CO + [H] (hydrogen atom),97.7
C-H,OCC[CH]C(O)CO + [H] (hydrogen atom),98.4
O-H,[O]CC(O)CCCO + [H] (hydrogen atom),104.7
O-H,[O]CCCC(O)CO + [H] (hydrogen atom),105.1
O-H,[O]C(CO)CCCO + [H] (hydrogen atom),107.2